## Geometry (calculated, gas phase, Å, at the energy minimum)

26
C9H16O
C 2.68 -0.27 -1.12
C -0.42 -0.04 1.68
C -2.60 -0.54 0.60
C -1.08 -0.52 0.40
H -0.77 -0.65 2.51
H -1.31 -0.06 -1.70
C -0.83 0.36 -0.81
H 3.48 1.15 0.17
H -2.97 0.46 0.82
H -2.86 -1.20 1.43
C -0.59 -1.92 0.06
H 3.59 -0.85 -1.17
H 0.66 -0.13 1.64
C 1.40 1.72 -0.25
O -1.06 1.77 -0.71
H 1.68 2.74 -0.53
H -0.68 1.00 1.90
C 2.60 0.83 -0.39
H 1.09 1.77 0.79
H 0.42 1.47 -2.18
H 0.50 -1.94 -0.06
H -1.04 -2.30 -0.85
C 0.24 1.32 -1.11
H 1.83 -0.63 -1.70
H -3.11 -0.91 -0.29
H -0.84 -2.61 0.87

Structure: C=CC[C@@H]1O[C@@H]1C(C)(C)C

26
C9H16O
H 1.00 -1.28 0.45
H -0.86 2.50 -0.38
C 0.09 0.44 2.24
O -1.10 -1.53 0.36
H 1.14 0.40 1.96
H -0.20 2.95 1.19
C 0.42 -1.80 -1.61
H 0.78 2.00 0.07
H 2.93 -2.56 -2.46
H 3.42 -0.92 -3.17
C 1.49 -1.02 -2.32
H -1.40 0.13 -0.90
C -0.79 0.87 1.06
C -0.23 2.16 0.45
C 2.68 -1.52 -2.67
H -0.01 1.15 3.05
C 0.17 -1.22 -0.24
H -2.63 0.18 1.97
C -0.83 -0.18 -0.03
C -2.22 1.10 1.55
H 1.27 0.02 -2.54
H -0.22 -0.54 2.60
H -2.86 1.41 0.72
H 0.72 -2.84 -1.52
H -2.24 1.88 2.31
H -0.51 -1.76 -2.17

Structure: C=CC[C@@H]1O[C@H]1C(C)(C)C

23
C10H11BrO
C 0.49 -1.12 1.91
C -0.16 0.77 -0.08
H 1.13 -1.58 3.91
Br -1.95 2.24 -3.63
H 1.69 -2.73 2.70
C -0.54 1.75 -1.15
C -1.14 0.27 0.78
H -1.59 -1.03 2.42
H -0.28 -0.22 -4.07
C -1.03 1.03 -2.40
C 1.15 0.31 0.06
C 0.85 -2.10 2.99
C 1.46 -0.62 1.05
C 0.07 0.43 -3.25
H -1.34 2.40 -0.80
H 0.31 2.38 -1.42
H 2.49 -0.97 1.14
C -0.82 -0.66 1.76
H -2.16 0.62 0.69
H 1.91 0.67 -0.61
H -1.77 0.27 -2.16
O 1.24 0.66 -3.08
H 0.00 -2.75 3.23

Structure: Cc1ccc(C[C@@H](Br)C=O)cc1

38
C13H20N2O3
H 0.68 -2.24 0.29
C 0.74 1.36 -1.02
H -3.06 -0.17 -0.95
H -4.26 -3.14 1.79
H -3.28 -4.37 2.64
N -1.04 -1.81 -1.70
H -2.88 -2.63 2.77
H -1.07 -3.72 -0.94
C 3.42 1.62 1.74
H -1.84 -1.37 -2.14
C -3.26 -3.41 2.12
C 1.57 -0.30 0.47
H 3.67 3.59 2.61
H 3.18 2.44 -0.22
C 0.70 -1.22 -0.08
C 4.28 2.76 2.26
C -0.15 0.46 -1.59
H -1.15 0.20 -3.49
C 1.61 1.01 0.02
H 2.79 1.24 2.55
O -3.24 0.10 -1.87
O -2.40 -3.61 1.00
H -2.44 1.94 -1.35
H 4.91 2.44 3.09
H -3.04 1.75 -3.00
C -0.17 -0.86 -1.11
H 4.93 3.14 1.47
C -2.25 -2.52 0.23
H 1.94 2.92 0.91
H 0.76 2.38 -1.40
C -2.49 1.26 -2.20
O -2.75 -1.44 0.46
N -1.49 -2.81 -0.86
H 2.23 -0.62 1.27
H -0.66 1.84 -3.12
C -1.08 0.93 -2.68
H 4.05 0.79 1.43
C 2.54 2.06 0.58

Structure: CCCc1ccc(NNC(=O)OC)c(CCO)c1

18
C5H10BrNO
H -0.27 3.25 -0.09
N -0.51 0.69 1.55
Br -2.10 1.39 -0.82
H 1.39 -0.72 -1.80
H 1.67 0.94 0.03
H 1.54 -1.69 0.55
C -0.33 -2.53 0.16
C 0.64 -1.64 -0.05
C 0.75 0.86 -0.55
O -0.16 2.72 0.70
H -1.24 -2.51 -0.42
H -0.36 -0.63 -1.63
H -1.21 1.10 2.14
H -0.65 -0.30 1.41
C 0.58 -0.56 -1.08
H -0.23 -3.31 0.91
H 0.83 1.55 -1.39
C -0.33 1.40 0.37

Structure: C=CCC[C@@](N)(O)Br

13
C5H3BrClFN2
F -1.27 0.37 -2.00
N 0.61 0.08 0.98
Cl 1.62 -1.92 2.30
N -0.49 -1.48 -1.01
C -0.23 2.13 -0.05
Br 0.33 -3.90 -0.00
C 0.74 -1.23 0.99
C -0.60 -0.18 -1.00
C -0.06 0.65 -0.02
H 0.26 2.57 0.81
C 0.18 -2.03 -0.01
H -1.29 2.40 -0.03
H 0.19 2.55 -0.96

Structure: Cc1nc(Cl)c(Br)nc1F